# Calculated enthalpies of isomers of C10H14N4O3 (gas phase, 298.15 K, ±1.1 kJ/mol)

isomer	ΔH relative to the lowest isomer listed (kJ/mol)
N[C@@H]1CCO[C@H](O)[C@H]1NC(=O)c1cnccn1	9
N[C@@H]1CCO[C@@H](O)[C@@H]1NC(=O)c1cnccn1	7
N[C@@H]1CCO[C@@H](O)[C@H]1NC(=O)c1cnccn1	4
N[C@@H]1CCO[C@H](O)[C@@H]1NC(=O)c1cnccn1	0